**Calculated isomers (isolated molecules, 298.15 K, ±1.4 kJ/mol)**

C10H13F3N4S

| isomer | enthalpy above the lowest of these (kJ/mol) |
| --- | --- |
| FC(F)(F)[C@@H]1CSCN[C@@H]1NCc1ncccn1 | 5.3 |
| FC(F)(F)[C@@H]1CSCN[C@H]1NCc1ncccn1 | 0.0 |

C5H11NOS

| isomer | enthalpy above the lowest of these (kJ/mol) |
| --- | --- |
| CSCC(=O)CCN | 0.0 |
| CN(C)[C@@H]1CCSO1 | 96.9 |
| COC[C@@H]1N[C@H]1SC | 155.8 |